Conformers, computed (isolated molecules, atoms numbered as in the SMILES, hydrogens last, machine-learned potential, ±0.1 kcal/mol)

CO[C@H]1CNCCCC[C@@H]1CCO:

conformer,shape,ΔE (kcal/mol)
1,C1-O2-C3-C4 69°; C9-C10-C11-C12 -68°; C10-C11-C12-O13 -74°; C11-C12-O13-H34 -8°; hydrogen bond O13-H···O2 2.02 Å,0.00
2,C1-O2-C3-C4 84°; C9-C10-C11-C12 -67°; C10-C11-C12-O13 176°; C11-C12-O13-H34 -55°,0.96
3,C1-O2-C3-C4 90°; C9-C10-C11-C12 85°; C10-C11-C12-O13 -60°; C11-C12-O13-H34 -179°,1.21
4,C1-O2-C3-C4 80°; C9-C10-C11-C12 -75°; C10-C11-C12-O13 63°; C11-C12-O13-H34 -60°,1.26
5,C1-O2-C3-C4 81°; C9-C10-C11-C12 69°; C10-C11-C12-O13 -177°; C11-C12-O13-H34 -59°,1.46

NC(=O)c1ccc(Cl)o1:

conformer,shape,ΔE (kcal/mol)
1,H10-N1-C2-O3 3°; N1-C2-C4-C5 -179°,0.00
2,H10-N1-C2-O3 158°; N1-C2-C4-C5 -11°,3.62

CSc1cccc(OCS)c1:

conformer,shape,ΔE (kcal/mol)
1,C1-S2-C3-C4 -179°; C6-C7-O8-C9 0°; C7-O8-C9-S10 75°; O8-C9-S10-H20 74°,0.00
2,C1-S2-C3-C4 -2°; C6-C7-O8-C9 2°; C7-O8-C9-S10 73°; O8-C9-S10-H20 74°,0.34
3,C1-S2-C3-C4 -121°; C6-C7-O8-C9 -177°; C7-O8-C9-S10 -75°; O8-C9-S10-H20 -71°,0.85

C[S@](=O)CC(=S)Br:

conformer,shape,ΔE (kcal/mol)
1,C1-S2-C4-C5 -58°; S2-C4-C5-S6 115°,0.00
2,C1-S2-C4-C5 60°; S2-C4-C5-S6 74°,0.48
3,C1-S2-C4-C5 51°; S2-C4-C5-S6 -100°,0.70
4,C1-S2-C4-C5 174°; S2-C4-C5-S6 -106°,0.87
5,C1-S2-C4-C5 179°; S2-C4-C5-S6 84°,1.71

CC(C)[C@H](O)C(=O)CN(C)C:

conformer,shape,ΔE (kcal/mol)
1,C1-C2-C4-O5 -60°; C2-C4-O5-H20 -118°; C2-C4-C6-O7 118°; C4-C6-C8-N9 -41°; C6-C8-N9-C10 166°; hydrogen bond O5-H···O7 1.99 Å,0.00
2,C1-C2-C4-O5 -63°; C2-C4-O5-H20 -169°; C2-C4-C6-O7 -50°; C4-C6-C8-N9 52°; C6-C8-N9-C10 -170°; hydrogen bond O5-H···N9 1.95 Å,0.70
3,C1-C2-C4-O5 -62°; C2-C4-O5-H20 -91°; C2-C4-C6-O7 -41°; C4-C6-C8-N9 -66°; C6-C8-N9-C10 161°; hydrogen bond O5-H···N9 1.97 Å,1.47
4,C1-C2-C4-O5 -59°; C2-C4-O5-H20 -126°; C2-C4-C6-O7 124°; C4-C6-C8-N9 -167°; C6-C8-N9-C10 -69°; hydrogen bond O5-H···O7 1.98 Å,1.91

CC(C)c1ccnc(Sc2nnc3ccnc(S(C)(=O)=O)c3n2)c1:

conformer,shape,ΔE (kcal/mol)
1,C1-C2-C4-C5 -59°; N7-C8-S9-C10 -142°; C8-S9-C10-N11 176°; N16-C17-S18-C19 3°,0.00
2,C1-C2-C4-C5 -60°; N7-C8-S9-C10 -85°; C8-S9-C10-N11 174°; N16-C17-S18-C19 -2°,1.23
3,C1-C2-C4-C5 139°; N7-C8-S9-C10 -85°; C8-S9-C10-N11 173°; N16-C17-S18-C19 0°,1.38
4,C1-C2-C4-C5 159°; N7-C8-S9-C10 -103°; C8-S9-C10-N11 -178°; N16-C17-S18-C19 -124°,1.65